Computed bond lengths and angles of NS(=O)(=O)[C@@H]1C[C@@H]2[C@H]3NCC[C@@H]3N[C@@H]2C1 (gas phase, atoms numbered as in the SMILES, hydrogens last)

bond: length (Å)
- N1-S2: 1.650
- S2=O3: 1.430
- S2=O4: 1.430
- S2-C5: 1.770
- C5-C6: 1.537
- C6-C7: 1.536
- C7-C8: 1.517
- C8-N9: 1.451
- N9-C10: 1.496
- C10-C11: 1.555
- C11-C12: 1.514
- C12-N13: 1.456
- N13-C14: 1.485
- C14-C15: 1.529
- C15-C5: 1.525
- C14-C7: 1.572
- C12-C8: 1.506

angle: value (degrees)
- N1-S2-O3: 107.3
- N1-S2-O4: 107.8
- N1-S2-C5: 102.9
- O3-S2-O4: 121.2
- O3-S2-C5: 107.8
- O4-S2-C5: 108.3
- S2-C5-C6: 110.8
- S2-C5-C15: 114.1
- C6-C5-C15: 104.3
- C5-C6-C7: 104.6
- C6-C7-C8: 117.4
- C6-C7-C14: 106.3
- C8-C7-C14: 100.2
- C7-C8-N9: 124.1